# Bond strengths (calculated, gas phase, 298.15 K, some bonds left out, machine-learned potential, ±2 kJ/mol)

## CC(=O)CNS(=O)(=O)c1cccc(C)c1

bond  radicals formed                                         bond dissociation enthalpy (kJ/mol)
C-H   CC(=O)CNS(=O)(=O)c1[c]ccc(C)c1 + hydrogen atom ([H])    479.1
C-H   CC(=O)CNS(=O)(=O)c1[c]c(C)ccc1 + hydrogen atom ([H])    478.3
C-H   CC(=O)CNS(=O)(=O)c1cc[c]c(C)c1 + hydrogen atom ([H])    472.2
C-H   CC(=O)CNS(=O)(=O)c1c[c]cc(C)c1 + hydrogen atom ([H])    472.2
N-H   CC(=O)C[N]S(=O)(=O)c1cccc(C)c1 + hydrogen atom ([H])    436.3
C-C   CC(=O)CNS(=O)(=O)c1c[c]ccc1 + methyl radical ([CH3])    435.6
C-H   [CH2]C(=O)CNS(=O)(=O)c1cccc(C)c1 + hydrogen atom ([H])  404.8
C-H   [CH2]c1cccc(S(=O)(=O)NCC(C)=O)c1 + hydrogen atom ([H])  377.8
C-C   methyl radical ([CH3]) + Cc1cccc(S(=O)(=O)NC[C]=O)c1    363.7
C-S   CC(=O)CN[S](=O)=O + Cc1c[c]ccc1                         360.3
C-N   [CH2]C(C)=O + Cc1cccc(S([NH])(=O)=O)c1                  355.6
C-H   CC(=O)[CH]NS(=O)(=O)c1cccc(C)c1 + hydrogen atom ([H])   347.0
C-C   acetyl radical (C[C]=O) + [CH2]NS(=O)(=O)c1cccc(C)c1    335.5
N-S   CC(=O)C[NH] + Cc1cccc([S](=O)=O)c1                      314.0

## CC(c1cnncn1)C(C#N)NO

bond  radicals formed                                   bond dissociation enthalpy (kJ/mol)
C-C   CC([CH]NO)c1cnncn1 + [C]#N                        463.1
C-H   CC(c1cnn[c]n1)C(C#N)NO + hydrogen atom ([H])      461.0
C-H   CC(c1[c]nncn1)C(C#N)NO + hydrogen atom ([H])      452.3
C-H   [CH2]C(c1cnncn1)C(C#N)NO + hydrogen atom ([H])    428.0
C-C   C[CH]C(C#N)NO + [c]1cnncn1                        411.7
C-H   C[C](c1cnncn1)C(C#N)NO + hydrogen atom ([H])      383.6
C-H   CC([C](C#N)NO)c1cnncn1 + hydrogen atom ([H])      353.7
N-H   CC(c1cnncn1)C(C#N)[N]O + hydrogen atom ([H])      346.3
C-C   methyl radical ([CH3]) + N#CC([CH]c1cnncn1)NO     334.9
O-H   CC(c1cnncn1)C(C#N)N[O] + hydrogen atom ([H])      325.3
N-O   CC(c1cnncn1)C([NH])C#N + hydroxyl radical ([OH])  268.4
C-C   C[CH]c1cnncn1 + N#C[CH]NO                         267.9
C-N   CC([CH]C#N)c1cnncn1 + [NH]O                       259.9

## CC(C)c1cccc(-c2ccccc2)n1

bond  radicals formed                                     bond dissociation enthalpy (kJ/mol)
C-C   CC(C)c1ccc[c]n1 + phenyl radical ([c]1ccccc1)       476.2
C-H   CC(C)c1[c]ccc(-c2ccccc2)n1 + hydrogen atom ([H])    473.7
C-H   CC(C)c1cccc(-c2cc[c]cc2)n1 + hydrogen atom ([H])    472.1
C-H   CC(C)c1cccc(-c2c[c]ccc2)n1 + hydrogen atom ([H])    470.6
C-H   CC(C)c1cc[c]c(-c2ccccc2)n1 + hydrogen atom ([H])    468.3
C-H   CC(C)c1c[c]cc(-c2ccccc2)n1 + hydrogen atom ([H])    467.6
C-H   CC(C)c1cccc(-c2[c]cccc2)n1 + hydrogen atom ([H])    466.0
C-H   [CH2]C(C)c1cccc(-c2ccccc2)n1 + hydrogen atom ([H])  428.0
C-C   isopropyl radical (C[CH]C) + [c]1cccc(-c2ccccc2)n1  409.0
C-H   C[C](C)c1cccc(-c2ccccc2)n1 + hydrogen atom ([H])    362.8

## CC(=O)Nc1cccc(Br)c1

bond  radicals formed                                bond dissociation enthalpy (kJ/mol)
C-H   CC(=O)Nc1cc[c]c(Br)c1 + hydrogen atom ([H])    480.3
C-H   CC(=O)Nc1[c]c(Br)ccc1 + hydrogen atom ([H])    478.1
C-H   CC(=O)Nc1[c]ccc(Br)c1 + hydrogen atom ([H])    475.7
C-H   CC(=O)Nc1c[c]cc(Br)c1 + hydrogen atom ([H])    471.4
C-N   CC([NH])=O + Brc1c[c]ccc1                      458.4
C-H   [CH2]C(=O)Nc1cccc(Br)c1 + hydrogen atom ([H])  410.0
N-H   CC(=O)[N]c1cccc(Br)c1 + hydrogen atom ([H])    406.2
C-C   methyl radical ([CH3]) + O=[C]Nc1cccc(Br)c1    369.0
C-N   acetyl radical (C[C]=O) + [NH]c1cccc(Br)c1     348.8
C-Br  CC(=O)Nc1c[c]ccc1 + bromine atom ([Br])        342.8

## C#Cc1ccc(C(C)C)nc1

bond  radicals formed                               bond dissociation enthalpy (kJ/mol)
C-C   [C]#C + CC(C)c1cc[c]cn1                       587.3
C-H   [C]#Cc1ccc(C(C)C)nc1 + hydrogen atom ([H])    547.2
C-H   C#Cc1[c]cc(C(C)C)nc1 + hydrogen atom ([H])    473.2
C-H   C#Cc1c[c]c(C(C)C)nc1 + hydrogen atom ([H])    472.3
C-H   C#Cc1[c]nc(C(C)C)cc1 + hydrogen atom ([H])    450.6
C-H   C#Cc1ccc(C([CH2])C)nc1 + hydrogen atom ([H])  428.3
C-C   C#Cc1cc[c]nc1 + isopropyl radical (C[CH]C)    412.8
C-H   C#Cc1ccc([C](C)C)nc1 + hydrogen atom ([H])    357.1
C-C   C#Cc1ccc([CH]C)nc1 + methyl radical ([CH3])   318.1

## CC(=O)Nc1ccc2nc(C(N)=O)[nH]c2c1

bond  radicals formed                                            bond dissociation enthalpy (kJ/mol)
N-H   CC(=O)Nc1ccc2nc(C([NH])=O)[nH]c2c1 + hydrogen atom ([H])   485.5
C-H   CC(=O)Nc1c[c]c2nc(C(N)=O)[nH]c2c1 + hydrogen atom ([H])    480.0
C-H   CC(=O)Nc1[c]c2[nH]c(C(N)=O)nc2cc1 + hydrogen atom ([H])    478.6
C-H   CC(=O)Nc1[c]cc2nc(C(N)=O)[nH]c2c1 + hydrogen atom ([H])    474.1
C-N   CC([NH])=O + NC(=O)c1nc2cc[c]cc2[nH]1                      462.2
C-C   CC(=O)Nc1ccc2n[c][nH]c2c1 + N[C]=O                         461.0
C-N   CC(=O)Nc1ccc2nc([C]=O)[nH]c2c1 + amino radical ([NH2])     444.0
N-H   CC(=O)Nc1ccc2c(c1)[N]C(C(N)=O)=N2 + hydrogen atom ([H])    429.4
C-H   [CH2]C(=O)Nc1ccc2nc(C(N)=O)[nH]c2c1 + hydrogen atom ([H])  409.1
N-H   CC(=O)[N]c1ccc2nc(C(N)=O)[nH]c2c1 + hydrogen atom ([H])    398.2
C-C   methyl radical ([CH3]) + NC(=O)c1nc2ccc(N[C]=O)cc2[nH]1    368.9
C-N   acetyl radical (C[C]=O) + [NH]c1ccc2nc(C(N)=O)[nH]c2c1     344.2

## C=C(C)CPCC(C)=O

bond  radicals formed                            bond dissociation enthalpy (kJ/mol)
C-H   [CH]=C(C)CPCC(C)=O + hydrogen atom ([H])   471.3
C-C   C=[C]CPCC(C)=O + methyl radical ([CH3])    417.7
C-H   [CH2]C(=O)CPCC(=C)C + hydrogen atom ([H])  402.1
C-C   C=[C]C + [CH2]PCC(C)=O                     401.0
C-H   C=C(C)CP[CH]C(C)=O + hydrogen atom ([H])   383.1
C-H   [CH2]C(=C)CPCC(C)=O + hydrogen atom ([H])  370.5
C-H   C=C(C)[CH]PCC(C)=O + hydrogen atom ([H])   362.2
C-C   C=C(C)CPC[C]=O + methyl radical ([CH3])    352.8
C-C   [CH2]PCC(=C)C + acetyl radical (C[C]=O)    339.3
P-H   C=C(C)C[P]CC(C)=O + hydrogen atom ([H])    337.0
C-P   C=C(C)C[PH] + [CH2]C(C)=O                  290.5
C-P   [CH2]C(=C)C + CC(=O)C[PH]                  258.2